Conformers (computed, gas phase, atoms numbered as in the SMILES, hydrogens last, ±0.1 kcal/mol)

C#C[C@@H]1C[C@@H](CC)CC[C@@H]1S

| conformer | shape | relative energy (kcal/mol) |
| --- | --- | --- |
| 1 | C4-C5-C6-C7 -175°; C9-C10-S11-H27 -66°; C2 on C3 axial; C6 on C5 equatorial; S11 on C10 equatorial | 0.00 |
| 2 | C4-C5-C6-C7 -64°; C9-C10-S11-H27 -66°; C2 on C3 axial; C6 on C5 equatorial; S11 on C10 equatorial | 0.02 |
| 3 | C4-C5-C6-C7 62°; C9-C10-S11-H27 -67°; C2 on C3 axial; C6 on C5 equatorial; S11 on C10 equatorial | 0.88 |
| 4 | C4-C5-C6-C7 -64°; C9-C10-S11-H27 70°; C2 on C3 axial; C6 on C5 equatorial; S11 on C10 equatorial | 1.60 |
| 5 | C4-C5-C6-C7 -64°; C9-C10-S11-H27 180°; C2 on C3 axial; C6 on C5 equatorial; S11 on C10 equatorial | 1.75 |

C#C[C@@H]1C[C@H](CC)CC[C@@H]1S

| conformer | shape | relative energy (kcal/mol) |
| --- | --- | --- |
| 1 | C4-C5-C6-C7 62°; C9-C10-S11-H27 180°; C2 on C3 equatorial; C6 on C5 equatorial; S11 on C10 axial | 0.00 |
| 2 | C4-C5-C6-C7 174°; C9-C10-S11-H27 180°; C2 on C3 equatorial; C6 on C5 equatorial; S11 on C10 axial | 0.00 |
| 3 | C4-C5-C6-C7 63°; C9-C10-S11-H27 -56°; C2 on C3 equatorial; C6 on C5 equatorial; S11 on C10 axial | 1.62 |
| 4 | C4-C5-C6-C7 174°; C9-C10-S11-H27 -55°; C2 on C3 equatorial; C6 on C5 equatorial; S11 on C10 axial | 1.62 |
| 5 | C4-C5-C6-C7 -63°; C9-C10-S11-H27 -56°; C2 on C3 equatorial; C6 on C5 equatorial; S11 on C10 axial | 2.36 |

C#C[C@@H]1C[C@H](CC)CC[C@H]1S

| conformer | shape | relative energy (kcal/mol) |
| --- | --- | --- |
| 1 | C4-C5-C6-C7 63°; C9-C10-S11-H27 178°; C2 on C3 equatorial; C6 on C5 equatorial; S11 on C10 equatorial | 0.00 |
| 2 | C4-C5-C6-C7 174°; C9-C10-S11-H27 178°; C2 on C3 equatorial; C6 on C5 equatorial; S11 on C10 equatorial | 0.01 |
| 3 | C4-C5-C6-C7 -62°; C9-C10-S11-H27 178°; C2 on C3 equatorial; C6 on C5 equatorial; S11 on C10 equatorial | 0.84 |
| 4 | C4-C5-C6-C7 64°; C9-C10-S11-H27 54°; C2 on C3 equatorial; C6 on C5 equatorial; S11 on C10 equatorial | 1.46 |
| 5 | C4-C5-C6-C7 175°; C9-C10-S11-H27 54°; C2 on C3 equatorial; C6 on C5 equatorial; S11 on C10 equatorial | 1.46 |

CC(C)CCc1cccc(Cl)c1

| conformer | shape | relative energy (kcal/mol) |
| --- | --- | --- |
| 1 | C1-C2-C4-C5 -174°; C2-C4-C5-C6 61°; C4-C5-C6-C7 70° | 0.00 |
| 2 | C1-C2-C4-C5 -62°; C2-C4-C5-C6 -176°; C4-C5-C6-C7 92° | 0.23 |
| 3 | C1-C2-C4-C5 63°; C2-C4-C5-C6 -180°; C4-C5-C6-C7 89° | 0.94 |
| 4 | C1-C2-C4-C5 68°; C2-C4-C5-C6 -76°; C4-C5-C6-C7 126° | 1.63 |
| 5 | C1-C2-C4-C5 -67°; C2-C4-C5-C6 77°; C4-C5-C6-C7 57° | 1.70 |